Enthalpies of isomers of C9H12O3S (computed, isolated molecules, 298.15 K, ±0.2 kcal/mol)

isomer: relative enthalpy (kcal/mol)
- C=C[C@@H](CC(=O)O)S/C=C\C(C)=O: 1.9
- C=C[C@@H](CC(=O)O)S/C=C/C(C)=O: 0.0